**Isomers (computed, gas phase, 298.15 K)**

**C6H10F3NSi (±0.009 eV)**

| isomer | ΔH relative to the lowest isomer listed (eV) |
| --- | --- |
| C=C[C@H]([SiH3])N/C=C\C(F)(F)F | 0.051 |
| C=C[C@H]([SiH3])N/C=C/C(F)(F)F | 0.000 |

**C15H27N5O2 (±0.04 eV)**

| isomer | ΔH relative to the lowest isomer listed (eV) |
| --- | --- |
| CC(=O)CC(C)(C)[C@H]1CC[C@@H]1N(C)c1[nH]nc(N(C)N)c1O | 2.213 |
| C[C@H]1CC[C@H]2CNCO[C@@]2(CN)[C@@H]1NCc1c[nH]cc1NO | 1.836 |
| CC(=O)NCN(C[C@H]1C[C@H](NO)C[C@@H]1C#N)[C@H]1CCCNC1 | 1.262 |
| CNCN(CCCO)c1cnc(CN2CCCOC2)nc1C | 1.255 |
| CO/C(=N/[C@H]1[C@@H](O)NC[C@@H]1C(C)(C)C)c1n[nH]c(C(C)C)n1 | 0.000 |

**C13H15F2N3 (±0.012 eV)**

| isomer | ΔH relative to the lowest isomer listed (eV) |
| --- | --- |
| FC(F)[C@@H]1C[C@H](/N=C\[C@H]2CCc3cnncc32)C1 | 0.173 |
| FC(F)[C@@H]1C[C@@H](/N=C\[C@H]2CCc3cnncc32)C1 | 0.158 |
| FC(F)[C@@H]1C[C@@H](/N=C/[C@H]2CCc3cnncc32)C1 | 0.012 |
| FC(F)[C@@H]1C[C@H](/N=C/[C@H]2CCc3cnncc32)C1 | 0.000 |

**C11H14O2 (±0.01 eV)**

| isomer | ΔH relative to the lowest isomer listed (eV) |
| --- | --- |
| O[C@H]1CO[C@H](Cc2ccccc2)C1 | 0.065 |
| O[C@H]1CO[C@@H](Cc2ccccc2)C1 | 0.000 |

**C8H11NO (±0.02 eV)**

| isomer | ΔH relative to the lowest isomer listed (eV) |
| --- | --- |
| C=CCOC/C=C/CC#N | 2.091 |
| c1onc2c1CCCCC2 | 1.233 |
| CCOc1ncccc1C | 0.070 |
| Nc1ccc(CCO)cc1 | 0.025 |
| C[C@H]1C[C@H](C#N)CCC1=O | 0.000 |

**C16H24F2N4O (±0.014 eV)**

| isomer | ΔH relative to the lowest isomer listed (eV) |
| --- | --- |
| C[C@H](Cc1cnn(CC(=O)N[C@H]2CC[C@H]3CC[C@@H]32)n1)CC(F)F | 0.920 |
| C[C@H](Cc1cnn(CC(=O)N[C@H]2CC[C@@H]3CC[C@H]32)n1)CC(F)F | 0.871 |
| C[C@H](Cc1cnn(CC(=O)N[C@H]2CC[C@@H]3CC[C@@H]32)n1)CC(F)F | 0.003 |
| C[C@H](Cc1cnn(CC(=O)N[C@@H]2CC[C@H]3CC[C@H]32)n1)CC(F)F | 0.000 |

**C12H14OS (±0.03 eV)**

| isomer | ΔH relative to the lowest isomer listed (eV) |
| --- | --- |
| C=C[C@H](O/C=C\C1CC1)c1cccs1 | 1.222 |
| C=C[C@H](O/C=C\c1cccs1)C1CC1 | 1.015 |
| C=CC/C=C/O[C@H](C=C)c1cccs1 | 0.967 |
| C=CC[C@H](C=C)O/C=C\c1cccs1 | 0.748 |
| C=C[C@H](Cc1ccccc1)O/C=C\S | 0.000 |

**C14H17N3Si (±0.03 eV)**

| isomer | ΔH relative to the lowest isomer listed (eV) |
| --- | --- |
| C=Cc1nc([Si](C)(C)C)c(C=C)c2nccnc12 | 1.427 |
| C[Si](C)(C)c1c(C#N)ccc2ccc(CN)nc12 | 0.000 |